Electron affinities of radicals (calculated, isolated molecules, 298.15 K, ±0.5 kcal/mol):

radical,anion,electron affinity (kcal/mol)
[CH2]C(=O)OC1CCCC(C=C)O1,C=CC1CCCC(OC([CH2-])=O)O1,44.9